Isomers of C4H8ClO3P (calculated, gas phase, 298.15 K, from a machine-learned potential, ±0.19 kcal/mol)

isomer: enthalpy above the lowest of these (kcal/mol)
COP(=O)(/C=C/Cl)OC: 0.0
COP(=O)(/C=C\Cl)OC: 3.7